Enthalpies of isomers, calculated (isolated molecules, 298.15 K)

C10H12N2S (±1 kJ/mol):

isomer: relative enthalpy (kJ/mol)
C=C[C@H](S)N/C=C\c1ccncc1: 4
C=C[C@H](S)N/C=C/c1ccncc1: 0

C6H12OSi (±1.5 kJ/mol):

C#CC[SiH2]CCOC: 65
C=C[C@H]([SiH3])O/C=C\C: 49
C=C(C)/C=C/OC[SiH3]: 27
O/C(=C\[SiH3])CC1CC1: 0

C7H10ClNOS (±0.9 kJ/mol):

C=C[C@H](NC(C)=O)S/C=C/Cl: 5
C=C[C@H](NC(C)=O)S/C=C\Cl: 0

C8H14OS (±0.8 kJ/mol):

C1CS[C@H]2CCOC[C@H]2C1: 26
C1CS[C@H]2CCOC[C@@H]2C1: 0

C14H18O2S (±1.1 kJ/mol):

C=C[C@H](OC/C=C/SC)c1ccc(OC)cc1: 3
C=C[C@H](OC/C=C\SC)c1ccc(OC)cc1: 0

C7H17N3O (±2 kJ/mol):

CN(C)N1CCO[C@H](CN)C1: 253
CN(C)[C@H]1CCOC[C@@H]1NN: 250
NC[C@H]1CCN[C@@H](CNO)C1: 234
CCO[C@H]1CCC[C@H](NN)N1: 186
CN(C)NC(=O)NC(C)(C)C: 85
NCCC[C@H](CN)CC(N)=O: 19
CC(C)CNC(=O)[C@H](N)CN: 6
CC(C)CNC(=O)NCCN: 0

C11H13NO2 (±1 kJ/mol):

CC(=O)O[C@H]1N[C@@H]1Cc1ccccc1: 0
CC(=O)O[C@H]1N[C@H]1Cc1ccccc1: 0

C16H22N2O3S (±1.3 kJ/mol):

C[C@H](CS(=O)(=O)[C@H]1NCCC[C@H]1N)c1cc2ccccc2o1: 23
C[C@H](CS(=O)(=O)[C@@H]1NCCC[C@H]1N)c1cc2ccccc2o1: 12
C[C@H](CS(=O)(=O)[C@@H]1NCCC[C@@H]1N)c1cc2ccccc2o1: 4
C[C@H](CS(=O)(=O)[C@H]1NCCC[C@@H]1N)c1cc2ccccc2o1: 0